# Electron affinities of radicals (calculated, gas phase, 298.15 K, ±2 kJ/mol)

radical	anion	electron affinity (kJ/mol)
C[Si](C)(C)C1C[N]1	C[Si](C)(C)C1C[N-]1	92
N[C](CO)C(=O)OCC1CC1	N[C-](CO)C(=O)OCC1CC1	125
CC(=O)NC=C[NH]	CC(=O)NC=C[NH-]	127
O=C1OC(c2ccccc2)C[C]1O	O=C1OC(c2ccccc2)C[C-]1O	139
COC(=O)c1cccc(C(=O)[CH]N)c1	COC(=O)c1cccc(C(=O)[CH-]N)c1	150
COC(=O)c1cccc(C(=O)C[NH])c1	COC(=O)c1cccc(C(=O)C[NH-])c1	162
[CH2]C(=O)NC=CN	[CH2-]C(=O)NC=CN	162
[NH]C(CO)C(=O)OCC1CC1	[NH-]C(CO)C(=O)OCC1CC1	163
CC(=O)[N]C=CN	CC(=O)[N-]C=CN	182
O=C1C[C]1c1cccs1	O=C1C[C-]1c1cccs1	208
NC(C[O])C(=O)OCC1CC1	NC(C[O-])C(=O)OCC1CC1	238
[O]Cc1cncc(C=O)c1	O=Cc1cncc(C[O-])c1	259
[O]C1CC(c2ccccc2)OC1=O	O=C1OC(c2ccccc2)CC1[O-]	267
[O]B(O)CSCO	[O-]B(O)CSCO	356